## Enthalpies of homolysis of C=CC(CC(C)=O)OCC=Cc1ccco1 (calculated, gas phase, 298.15 K, from a machine-learned potential, ±0.6 kcal/mol)

| bond | radicals formed | enthalpy of homolysis (kcal/mol) |
| --- | --- | --- |
| C-C | [CH]=CCOC(C=C)CC(C)=O + [c]1ccco1 | 127.7 |
| C-H | C=CC(CC(C)=O)OCC=Cc1[c]cco1 + [H] (hydrogen atom) | 120.5 |
| C-H | C=CC(CC(C)=O)OCC=Cc1c[c]co1 + [H] (hydrogen atom) | 119.7 |
| C-H | C=CC(CC(C)=O)OCC=Cc1cc[c]o1 + [H] (hydrogen atom) | 119.5 |
| C-H | [CH]=CC(CC(C)=O)OCC=Cc1ccco1 + [H] (hydrogen atom) | 111.5 |
| C-H | C=CC(CC(C)=O)OC[C]=Cc1ccco1 + [H] (hydrogen atom) | 110.4 |
| C-H | C=[C]C(CC(C)=O)OCC=Cc1ccco1 + [H] (hydrogen atom) | 109.5 |
| C-H | C=CC(CC(C)=O)OCC=[C]c1ccco1 + [H] (hydrogen atom) | 105.3 |
| C-C | [CH2]OC(C=C)CC(C)=O + [CH]=Cc1ccco1 | 101.0 |
| C-C | [CH]=C (vinyl radical) + CC(=O)C[CH]OCC=Cc1ccco1 | 97.4 |
| C-H | [CH2]C(=O)CC(C=C)OCC=Cc1ccco1 + [H] (hydrogen atom) | 96.3 |
| C-H | C=CC([CH]C(C)=O)OCC=Cc1ccco1 + [H] (hydrogen atom) | 94.8 |
| C-C | C=CC(C[C]=O)OCC=Cc1ccco1 + [CH3] (methyl radical) | 85.6 |
| C-C | [CH2]C(C=C)OCC=Cc1ccco1 + C[C]=O (acetyl radical) | 85.5 |
| C-H | C=C[C](CC(C)=O)OCC=Cc1ccco1 + [H] (hydrogen atom) | 84.9 |
| C-H | C=CC(CC(C)=O)O[CH]C=Cc1ccco1 + [H] (hydrogen atom) | 77.6 |
| C-O | C=C[CH]CC(C)=O + [O]CC=Cc1ccco1 | 73.8 |
| C-C | C=C[CH]OCC=Cc1ccco1 + [CH2]C(C)=O | 67.5 |
| C-O | C=CC([O])CC(C)=O + [CH2]C=Cc1ccco1 | 67.0 |